Tautomeric equilibria (calculated, isolated molecules, 298.15 K, ±0.5 kcal/mol):

tautomer A: tautomer B | ΔH (A to B) (kcal/mol) | ΔG (A to B) (kcal/mol) | B at equilibrium (%)
- C#CCC(C=C)OC(O)=CC: C#CCC(C=C)OC(=O)CC | -26.3 | -26.3 | >99